**Isomers, calculated (gas phase, 298.15 K)**

**C17H15ClN2 (±0.9 kcal/mol)**

| isomer | ΔH relative to the lowest isomer listed (kcal/mol) |
| --- | --- |
| Cc1cnc(Cl)cc1CNc1cccc2ccccc12 | 0.0 |
| Clc1c(CCCc2ccccc2)nnc2ccccc12 | 19.2 |

**C15H22N2O3 (±0.9 kcal/mol)**

| isomer | ΔH relative to the lowest isomer listed (kcal/mol) |
| --- | --- |
| CC(=O)CN(C)CC(C)(C)c1ccc(C(N)=O)c(O)c1 | 0.0 |
| C[C@@H]1CNC[C@H](OCc2ccccc2CO)[C@H]1C(N)=O | 5.2 |
| CN(C)c1cccc(C[C@@]23OCCOC[C@@H]2NCO3)c1 | 43.0 |
| N[C@@]1(/C=C/c2onc3c2CCCC3)CCC[C@H](CO)O1 | 46.3 |

**C7H15NO2 (±0.5 kcal/mol)**

| isomer | ΔH relative to the lowest isomer listed (kcal/mol) |
| --- | --- |
| CC(=O)NC[C@@H](O)C(C)C | 0.0 |
| CCC[C@@H](N)CC(=O)OC | 7.2 |
| C[C@@H](CC(=O)O)CN(C)C | 8.7 |
| COC(=O)[C@@H](C)CCCN | 10.2 |
| COC(=O)C[C@@H](C)CCN | 10.3 |
| COC(=O)CCCCCN | 11.3 |
| COCC[C@@H](C)NC(C)=O | 11.9 |
| CO[C@@H](O)C[C@H]1CCCN1 | 23.8 |
| CCO[C@@H]1CC[C@@H](OC)N1 | 31.4 |
| CCCOC(=N)CCOC | 31.8 |
| CN(C)[C@@H]1C[C@@H](CO)CO1 | 34.3 |
| CN(C)[C@@H]1CO[C@@H](CO)C1 | 36.9 |

**C10H22N2 (±0.5 kcal/mol)**

| isomer | ΔH relative to the lowest isomer listed (kcal/mol) |
| --- | --- |
| CC[C@@H]1C[C@H](CN)CC[C@H]1CN | 0.0 |
| CC(C)[C@@H]1CC[C@@]1(NN)C(C)C | 39.0 |

**C16H17NO (±0.3 kcal/mol)**

| isomer | ΔH relative to the lowest isomer listed (kcal/mol) |
| --- | --- |
| C=CC[C@@H](C=C)OC/C=C/c1ccc(C#N)cc1 | 0.0 |
| C=CC[C@@H](C=C)OC/C=C\c1ccc(C#N)cc1 | 1.7 |

**C12H20N4O (±0.7 kcal/mol)**

| isomer | ΔH relative to the lowest isomer listed (kcal/mol) |
| --- | --- |
| CC(C)[C@@H]1CCCC[C@H]1C(=O)Nc1cn[nH]n1 | 0.0 |
| O[C@@H](c1ncc[nH]1)N1CNC[C@@H]2CCCC[C@@H]21 | 1.7 |
| N#C[C@@H]1CCC[C@H](CC(=O)N2CCNC2)NC1 | 9.9 |
| CC[C@@]1([C@H](O)c2cncnc2)CCN(CN)C1 | 13.8 |

**C14H15N (±0.2 kcal/mol)**

| isomer | ΔH relative to the lowest isomer listed (kcal/mol) |
| --- | --- |
| N#C[C@@H]1C=CCC[C@@H]1Cc1ccccc1 | 0.0 |
| N#C[C@@H]1C=CCC[C@H]1Cc1ccccc1 | 0.6 |

**C15H22N2O (±0.3 kcal/mol)**

| isomer | ΔH relative to the lowest isomer listed (kcal/mol) |
| --- | --- |
| c1ccc(C[C@@H]2CC[C@H]3OCNC[C@@H]3NC2)cc1 | 0.0 |
| c1ccc(C[C@@H]2CC[C@@H]3OCNC[C@H]3NC2)cc1 | 0.5 |
| c1ccc(C[C@@H]2CC[C@@H]3OCNC[C@@H]3NC2)cc1 | 2.5 |
| c1ccc(C[C@@H]2CC[C@H]3OCNC[C@H]3NC2)cc1 | 7.8 |